# Pair of linked rings of single atoms of Al and O, Al12O12, computed

Start (Å):
Al 3.56 -0.03 -0.02
Al 2.83 1.67 0.06
Al 1.59 2.86 -0.08
Al -0.01 3.38 0.01
Al -1.79 3.02 0.06
Al -2.90 1.70 0.09
Al -3.36 -0.03 -0.03
Al -2.88 -1.82 0.01
Al -1.77 -3.01 -0.06
Al -0.02 -3.39 0.03
Al 1.52 -2.84 0.04
Al 2.88 -1.69 0.03
O 7.07 0.07 -0.01
O 6.42 -0.04 1.83
O 5.28 -0.05 3.06
O 3.64 0.01 3.39
O 1.78 -0.02 3.06
O 0.58 -0.17 1.56
O 0.27 -0.08 0.00
O 0.63 0.05 -1.76
O 1.75 -0.05 -3.04
O 3.63 0.02 -3.42
O 5.17 0.02 -2.93
O 6.44 0.03 -1.69

Relaxed: Al12 and 6 O2
Energy released: 1854 kcal/mol, ±2%

Relaxed positions (Å):
Al 4.01 0.33 -0.11
Al 1.53 1.56 -0.09
Al -0.02 3.31 -1.02
Al -0.51 0.69 -1.56
Al -2.37 2.75 -1.85
Al -2.63 0.81 -3.34
Al -4.46 -0.90 -2.89
Al -2.81 -0.41 -0.88
Al -4.41 -2.50 -1.01
Al -2.65 -2.68 0.69
Al -0.57 -1.43 0.03
Al 1.80 -0.91 -0.80
O 11.47 0.29 -1.51
O 9.00 0.05 6.21
O 9.32 0.06 7.38
O 2.92 0.28 8.60
O 1.73 0.52 8.55
O -1.23 0.29 4.66
O -1.33 -0.60 3.85
O 0.13 -1.42 -4.75
O 0.84 -0.67 -5.38
O 5.28 -0.09 -6.20
O 6.44 0.06 -5.88
O 10.81 0.22 -2.51

---

# Snake of single atoms of Al and O, Al6O6

Start (Å):
O 0.07 -0.06 0.04
Al 0.88 1.41 -0.12
O 2.16 2.21 -0.01
Al 3.38 1.08 0.01
O 4.24 -0.22 0.11
Al 5.26 -1.53 -0.02
O 6.63 -2.20 -0.10
Al 7.85 -0.98 0.07
O 8.58 0.55 -0.07
Al 9.49 1.82 -0.02
O 11.05 1.98 0.02
Al 12.03 0.77 0.02

Relaxed: Al6O6
Energy released: 459 kJ/mol, ±2%

Relaxed positions (Å):
O -2.10 0.90 -0.09
Al -0.50 1.03 -0.04
O 1.15 1.17 0.01
Al 2.83 1.39 0.04
O 3.88 0.08 0.05
Al 5.03 -1.15 0.01
O 6.69 -0.90 0.10
Al 8.35 -1.09 0.25
O 9.46 0.15 0.02
Al 10.61 1.36 -0.17
O 12.27 1.08 -0.13
Al 13.94 0.81 -0.10

---

# Snake of single atoms of Mg, Mg12

Start (Å):
Mg 0.01 -0.06 0.06
Mg 1.24 1.92 -0.02
Mg 2.79 2.98 -0.01
Mg 4.53 1.56 0.04
Mg 5.89 -0.40 0.11
Mg 7.06 -2.08 0.01
Mg 8.94 -2.95 -0.05
Mg 10.32 -1.35 -0.04
Mg 11.63 0.59 -0.02
Mg 12.92 2.43 -0.04
Mg 14.89 2.76 -0.00
Mg 16.31 1.07 -0.04

Relaxed: Mg12
Energy released: 20.4 eV, ±2%

Relaxed positions (Å):
Mg (1.73, -1.60, 2.11); Mg (2.75, -0.36, -0.45); Mg (4.29, 0.25, 2.15); Mg (4.39, -2.51, 0.89); Mg (6.06, 0.09, -0.47); Mg (6.78, 2.28, 1.58); Mg (7.52, -0.57, 2.11); Mg (9.10, 1.09, 0.04); Mg (11.78, 1.55, -1.33); Mg (13.60, 1.45, -3.80); Mg (13.78, 3.79, -1.85); Mg (14.77, 1.03, -1.01)

Heated to 2200 K, 1.5 ps at each temperature: 12 Mg

---

# Spring of single atoms of Be and O, Be10O15

Start (Å):
O (2.65, -0.01, -0.03); Be (2.16, 1.54, 0.39); Be (0.78, 2.34, 0.78); O (-0.85, 2.47, 0.99); O (-2.09, 1.35, 1.44); Be (-2.50, -0.15, 1.79); O (-1.98, -1.80, 2.11); Be (-0.51, -2.58, 2.41); Be (1.13, -2.20, 2.86); O (2.24, -1.11, 3.05); O (2.51, 0.46, 3.53); O (1.69, 1.72, 3.80); O (0.19, 2.57, 4.12); Be (-1.27, 2.17, 4.49); Be (-2.43, 1.08, 4.74); O (-2.52, -0.66, 5.19); Be (-1.55, -1.99, 5.48); O (-0.06, -2.60, 5.84); Be (1.48, -2.06, 6.18); O (2.44, -0.68, 6.51); O (2.32, 0.85, 6.95); Be (1.40, 2.08, 7.19); O (-0.24, 2.51, 7.61); O (-1.67, 1.79, 7.90); O (-2.61, 0.40, 8.12)

Relaxed: Be10O15
Energy released: 942 kcal/mol, ±2%

Heated to 2200 K, 1.5 ps at each temperature: Be10O13 and O2